Acidities (computed, isolated molecules, 298.15 K, machine-learned potential, ±2 kJ/mol)

**CN(C)c1cccc(NCF)c1**

ion formed,atom,deprotonation enthalpy (kJ/mol)
CN(C)c1cccc([N-]CF)c1,N,1500

**CN(C)c1cccc(NCO)c1**

ion formed,atom,deprotonation enthalpy (kJ/mol)
CN(C)c1cccc([N-]CO)c1,N,1509
CN(C)c1cccc(NC[O-])c1,O,1528

**CN(C)c1cccc(NCS(C)(=O)=O)c1**

ion formed,atom,deprotonation enthalpy (kJ/mol)
CN(C)c1cccc([N-]CS(C)(=O)=O)c1,N,1461
CN(C)c1cccc(N[CH-]S(C)(=O)=O)c1,C,1509
[CH2-]S(=O)(=O)CNc1cccc(N(C)C)c1,C,1517

**CNc1cccc(-c2ccccc2)c1**

ion formed,atom,deprotonation enthalpy (kJ/mol)
C[N-]c1cccc(-c2ccccc2)c1,N,1513

**CNc1cccc(Br)c1**

ion formed,atom,deprotonation enthalpy (kJ/mol)
C[N-]c1cccc(Br)c1,N,1495

**CNc1cccc(C#N)c1**

ion formed,atom,deprotonation enthalpy (kJ/mol)
C[N-]c1cccc(C#N)c1,N,1476

**CNc1cccc(C(=O)OC)c1**

ion formed,atom,deprotonation enthalpy (kJ/mol)
C[N-]c1cccc(C(=O)OC)c1,N,1506

**CNc1cccc(C(C)=O)c1**

ion formed,atom,deprotonation enthalpy (kJ/mol)
C[N-]c1cccc(C(C)=O)c1,N,1500
[CH2-]C(=O)c1cccc(NC)c1,C,1525

**CNc1cccc(C(C)C)c1**

ion formed,atom,deprotonation enthalpy (kJ/mol)
C[N-]c1cccc(C(C)C)c1,N,1527

**CNc1cccc(C(F)(F)F)c1**

ion formed,atom,deprotonation enthalpy (kJ/mol)
C[N-]c1cccc(C(F)(F)F)c1,N,1490

**CNc1cccc(C)c1**

ion formed,atom,deprotonation enthalpy (kJ/mol)
C[N-]c1cccc(C)c1,N,1530

**CNc1cccc(C2CC2)c1**

ion formed,atom,deprotonation enthalpy (kJ/mol)
C[N-]c1cccc(C2CC2)c1,N,1526